## Electron affinities of radicals (computed, isolated molecules, 298.15 K, from a machine-learned potential, ±0.5 kcal/mol)

radical: anion; electron affinity (kcal/mol)
[NH]C(=O)CC(=O)c1cccc(C2CC2)c1: [NH-]C(=O)CC(=O)c1cccc(C2CC2)c1; 76.0
NC(=O)[CH]C(=O)c1cccc(C2CC2)c1: NC(=O)[CH-]C(=O)c1cccc(C2CC2)c1; 68.2
COC([O])([SiH3])CC#N: COC([O-])([SiH3])CC#N; 63.7
COC(O)([SiH3])[CH]C#N: COC(O)([SiH3])[CH-]C#N; 50.9
[O]C(=O)N1CCOC(F)C1: O=C([O-])N1CCOC(F)C1; 83.9
[NH]C(=O)CCCCC(=O)O: [NH-]C(=O)CCCCC(=O)O; 84.3
NC(=O)[CH]CCCC(=O)O: NC(=O)[CH-]CCCC(=O)O; 57.3
NC(=O)CCC[CH]C(=O)O: NC(=O)CCC[CH-]C(=O)O; 55.9
NC(=O)CCCCC([O])=O: NC(=O)CCCCC(=O)[O-]; 93.3
[CH2]C(=O)OC(CC#CC)(OC)OC: [CH2-]C(=O)OC(CC#CC)(OC)OC; 47.8
O=C1OC(c2ccccc2)C[C]1C1CC1: O=C1OC(c2ccccc2)C[C-]1C1CC1; 40.1